## Calculated enthalpies of isomers of C15H23N3OSi (gas phase, 298.15 K, ±0.3 kcal/mol)

isomer                                      enthalpy above the lowest of these (kcal/mol)
C#CC[Si@@](CC)(c1c(C)ccnc1NN)[C@@H](C=C)CO  0.7
C#CC[Si@@](CC)(c1c(C)ccnc1NN)[C@H](C=C)CO   0.0